Electron affinities of radicals, calculated (isolated molecules, 298.15 K, ±0.6 kcal/mol):

radical	anion	electron affinity (kcal/mol)
O=C([CH]CO)c1cccc(CO)c1	O=C([CH-]CO)c1cccc(CO)c1	57.8
[O]CCC(=O)c1cccc(CO)c1	O=C(CC[O-])c1cccc(CO)c1	58.3
[O]Cc1cccc(C(=O)CCO)c1	O=C(CCO)c1cccc(C[O-])c1	58.9
[C]#CC1CC(C2CC2)CCC1=O	[C-]#CC1CC(C2CC2)CCC1=O	76.9
C#C[C]1CC(C2CC2)CCC1=O	C#C[C-]1CC(C2CC2)CCC1=O	45.3
C#CC1CC(C2CC2)C[CH]C1=O	C#CC1CC(C2CC2)C[CH-]C1=O	43.5